## Calculated geometry of NS(=O)(=O)[C@@H]1C[C@@H](NO)C[C@H](C(=O)O)C1, C7H14N2O5S (gas phase, Å, at the energy minimum)

29
NS(=O)(=O)[C@@H]1C[C@@H](NO)C[C@H](C(=O)O)C1 C7H14N2O5S
N -2.32 0.86 -2.46
S -1.20 1.78 -1.69
O -1.90 2.86 -1.05
O -0.13 2.03 -2.60
C -0.60 0.70 -0.41
C 0.37 1.48 0.47
C 0.89 0.60 1.60
N -0.21 0.24 2.50
O -0.56 1.41 3.25
C 1.50 -0.69 1.06
C 0.55 -1.44 0.15
C 1.22 -2.67 -0.42
O 2.38 -2.95 -0.33
O 0.34 -3.45 -1.08
C 0.06 -0.54 -1.00
H -2.07 0.73 -3.43
H -3.24 1.24 -2.35
H -1.49 0.43 0.16
H 1.22 1.82 -0.13
H -0.11 2.36 0.89
H 1.65 1.16 2.16
H 0.16 -0.38 3.20
H -1.50 1.51 3.07
H 2.41 -0.44 0.51
H 1.82 -1.33 1.89
H -0.32 -1.78 0.71
H 0.84 -4.20 -1.43
H 0.90 -0.24 -1.62
H -0.65 -1.09 -1.62

Rotational constants (GHz): 0.638, 0.405, 0.283